Computed reaction energies (gas phase, 298.15 K, from a machine-learned potential, ±0.9 kcal/mol):

reaction,type,reaction enthalpy (kcal/mol)
OCCc1cc(-c2ccc(C(F)(F)F)cc2)on1 + C -> CCc1cc(-c2ccc(C(F)(F)F)cc2)on1 + CO,exchange of groups with methane,7.3
OCCc1cc(-c2ccc(C(F)(F)F)cc2)on1 + ClCl -> OC(Cl)Cc1cc(-c2ccc(C(F)(F)F)cc2)on1 + Cl,chlorination of a saturated carbon,-33.8
OCCc1cc(-c2ccc(C(F)(F)F)cc2)on1 + ClCl -> OCCc1noc(-c2ccc(C(F)(F)F)cc2)c1Cl + Cl,chlorination of the aromatic ring,-25.2
OCCc1cc(-c2ccc(C(F)(F)F)cc2)on1 + ClCl -> OCCc1cc(-c2ccc(C(F)(F)F)cc2Cl)on1 + Cl,chlorination of the aromatic ring,-25.7
OCCc1cc(-c2ccc(C(F)(F)F)cc2)on1 + C -> CCO + Cc1cc(-c2ccc(C(F)(F)F)cc2)on1,exchange of groups with methane,3.9
OCCc1cc(-c2ccc(C(F)(F)F)cc2)on1 + ClCl -> OCC(Cl)c1cc(-c2ccc(C(F)(F)F)cc2)on1 + Cl,chlorination of a saturated carbon,-28.1
OCCc1cc(-c2ccc(C(F)(F)F)cc2)on1 -> C=Cc1cc(-c2ccc(C(F)(F)F)cc2)on1 + O,loss of water,8.8
OCCc1cc(-c2ccc(C(F)(F)F)cc2)on1 -> O=CCc1cc(-c2ccc(C(F)(F)F)cc2)on1 + [H][H],loss of hydrogen from the alcohol,19.8
OCCc1cc(-c2ccc(Cl)cc2)no1 -> O=CCc1cc(-c2ccc(Cl)cc2)no1 + [H][H],loss of hydrogen from the alcohol,19.5
OCCc1cc(-c2ccc(Cl)cc2)no1 -> C=Cc1cc(-c2ccc(Cl)cc2)no1 + O,loss of water,7.3
OCCc1cc(-c2ccc(Cl)cc2)no1 + ClCl -> OC(Cl)Cc1cc(-c2ccc(Cl)cc2)no1 + Cl,chlorination of a saturated carbon,-33.6
OCCc1cc(-c2ccc(Cl)cc2)no1 + ClCl -> OCC(Cl)c1cc(-c2ccc(Cl)cc2)no1 + Cl,chlorination of a saturated carbon,-27.5
OCCc1cc(-c2ccc(Cl)cc2)no1 + ClCl -> OCCc1cc(-c2ccc(Cl)c(Cl)c2)no1 + Cl,chlorination of the aromatic ring,-27.0
OCCc1cc(-c2ccc(Cl)cc2)no1 + O[N+](=O)[O-] -> O=[N+]([O-])c1cc(Cl)ccc1-c1cc(CCO)on1 + O,nitration of the aromatic ring with nitric acid,-23.7
OCCc1cc(-c2ccc(Cl)cc2)no1 + ClCl -> OCCc1onc(-c2ccc(Cl)cc2)c1Cl + Cl,chlorination of the aromatic ring,-24.6
OCCc1cc(-c2ccc(Cl)cc2)no1 + O[N+](=O)[O-] -> O=[N+]([O-])c1c(-c2ccc(Cl)cc2)noc1CCO + O,nitration of the aromatic ring with nitric acid,-22.4
OCc1cc(-c2ccccc2)no1 -> O=Cc1cc(-c2ccccc2)no1 + [H][H],loss of hydrogen from the alcohol,17.4
OCc1cc(-c2ccccc2)no1 + ClCl -> OCc1cc(-c2cccc(Cl)c2)no1 + Cl,chlorination of the aromatic ring,-29.2
OCc1cc(-c2ccccc2)no1 + C -> CO + Cc1cc(-c2ccccc2)no1,exchange of groups with methane,2.0
OCc1cc(-c2ccccc2)no1 + O[N+](=O)[O-] -> O=[N+]([O-])c1cccc(-c2cc(CO)on2)c1 + O,nitration of the aromatic ring with nitric acid,-30.3
OCc1cc(-c2ccccc2)no1 + O[N+](=O)[O-] -> O=[N+]([O-])c1c(-c2ccccc2)noc1CO + O,nitration of the aromatic ring with nitric acid,-24.7
OCc1cc(-c2ccccc2)no1 + ClCl -> OCc1cc(-c2ccccc2Cl)no1 + Cl,chlorination of the aromatic ring,-28.0
OCc1cc(-c2ccccc2)no1 + ClCl -> OC(Cl)c1cc(-c2ccccc2)no1 + Cl,chlorination of a saturated carbon,-31.1
OCc1cc(-c2ccncc2)no1 + O[N+](=O)[O-] -> O=[N+]([O-])c1c(-c2ccncc2)noc1CO + O,nitration of the aromatic ring with nitric acid,-23.5
OCc1cc(-c2ccncc2)no1 + C -> CO + Cc1cc(-c2ccncc2)no1,exchange of groups with methane,2.2
OCc1cc(-c2ccncc2)no1 -> O=Cc1cc(-c2ccncc2)no1 + [H][H],loss of hydrogen from the alcohol,18.2
OCc1cc(-c2ccncc2)no1 + ClCl -> OC(Cl)c1cc(-c2ccncc2)no1 + Cl,chlorination of a saturated carbon,-30.4
OCc1cc(-c2ccncc2)no1 + ClCl -> OCc1onc(-c2ccncc2)c1Cl + Cl,chlorination of the aromatic ring,-24.1
OCc1cc(-c2ccncc2)no1 + O[N+](=O)[O-] -> O=[N+]([O-])c1cnccc1-c1cc(CO)on1 + O,nitration of the aromatic ring with nitric acid,-23.6
OCc1cc(-c2ccncc2)no1 + ClCl -> OCc1cc(-c2ccnc(Cl)c2)no1 + Cl,chlorination of the aromatic ring,-30.6